## Reaction thermochemistry (computed, isolated molecules, 298.15 K, machine-learned potential, ±0.6 kcal/mol)

{"reaction": "COCC(=O)OOC + ClCl ⇌ COOC(=O)C(Cl)OC + Cl", "reaction_enthalpy_kcal_per_mol": -28.5}
{"reaction": "COCC(=O)OOC + C ⇌ CCOC + COOC=O", "reaction_enthalpy_kcal_per_mol": 5.6}
{"reaction": "COCC(=O)OOC + C ⇌ COC + COOC(C)=O", "reaction_enthalpy_kcal_per_mol": 1.3}
{"reaction": "COCC(=O)OOC + [H][H] ⇌ CO + COCC(=O)O", "reaction_enthalpy_kcal_per_mol": -74.1}
{"reaction": "COCC(=O)OOC + ClCl ⇌ COCC(=O)OOCCl + Cl", "reaction_enthalpy_kcal_per_mol": -29.4}
{"reaction": "CCC1CCC1C(=O)OC + [H][H] ⇌ CCC(CC)CC(=O)OC", "reaction_enthalpy_kcal_per_mol": -31.2}
{"reaction": "CCC1CCC1C(=O)OC + O ⇌ CCC1CCC1C(=O)O + CO", "reaction_enthalpy_kcal_per_mol": 5.1}
{"reaction": "CCC1CCC1C(=O)OC + ClCl ⇌ CCC1(Cl)CCC1C(=O)OC + Cl", "reaction_enthalpy_kcal_per_mol": -31.9}
{"reaction": "CCC1CCC1C(=O)OC + ClCl ⇌ CCC1CC(Cl)C1C(=O)OC + Cl", "reaction_enthalpy_kcal_per_mol": -31.4}
{"reaction": "CCC1CCC1C(=O)OC + C ⇌ CCC1CCC1C + COC=O", "reaction_enthalpy_kcal_per_mol": 10.0}
{"reaction": "CCC1CCC1C(=O)OC + [H][H] ⇌ CCC(C)C(C)C(=O)OC", "reaction_enthalpy_kcal_per_mol": -32.2}